**Conformers (computed, gas phase, atoms numbered as in the SMILES, hydrogens last, machine-learned potential, ±0.4 kJ/mol)**

COC[C@](O)(Cc1ccc([N+](=O)[O-])cc1)OC

conformer	shape	relative energy (kJ/mol)
1	C1-O2-C3-C4 -96°; O2-C3-C4-O5 -44°; C3-C4-O5-H23 36°; C3-C4-C6-C7 -52°; C4-C6-C7-C8 -70°; hydrogen bond O5-H···O2 2.07 Å	0.0
2	C1-O2-C3-C4 -175°; O2-C3-C4-O5 180°; C3-C4-O5-H23 173°; C3-C4-C6-C7 51°; C4-C6-C7-C8 -99°	1.9
3	C1-O2-C3-C4 176°; O2-C3-C4-O5 -38°; C3-C4-O5-H23 28°; C3-C4-C6-C7 -53°; C4-C6-C7-C8 -74°; hydrogen bond O5-H···O2 1.99 Å	2.3
4	C1-O2-C3-C4 -176°; O2-C3-C4-O5 71°; C3-C4-O5-H23 -171°; C3-C4-C6-C7 174°; C4-C6-C7-C8 -95°	4.6

COCC(O)(O)OC

conformer	shape	relative energy (kJ/mol)
1	C1-O2-C3-C4 -90°; O2-C3-C4-O5 -164°; C3-C4-O5-H14 97°; C3-C4-O6-H15 34°; C3-C4-O7-C8 -179°; hydrogen bond O6-H···O2 2.12 Å	0.0
2	C1-O2-C3-C4 -179°; O2-C3-C4-O5 -165°; C3-C4-O5-H14 99°; C3-C4-O6-H15 39°; C3-C4-O7-C8 -179°; hydrogen bond O6-H···O2 2.10 Å	2.2
3	C1-O2-C3-C4 -89°; O2-C3-C4-O5 -42°; C3-C4-O5-H14 33°; C3-C4-O6-H15 -180°; C3-C4-O7-C8 79°; hydrogen bond O5-H···O2 2.10 Å	5.4
4	C1-O2-C3-C4 -180°; O2-C3-C4-O5 -61°; C3-C4-O5-H14 47°; C3-C4-O6-H15 -48°; C3-C4-O7-C8 -180°	5.7
5	C1-O2-C3-C4 -177°; O2-C3-C4-O5 -43°; C3-C4-O5-H14 40°; C3-C4-O6-H15 -179°; C3-C4-O7-C8 80°; hydrogen bond O5-H···O2 2.09 Å	7.0

COCC(O)(OC)OC

conformer	shape	relative energy (kJ/mol)
1	C1-O2-C3-C4 174°; O2-C3-C4-O5 -63°; C3-C4-O5-H15 68°; C3-C4-O6-C7 53°; C3-C4-O8-C9 176°	0.0
2	C1-O2-C3-C4 179°; O2-C3-C4-O5 42°; C3-C4-O5-H15 -36°; C3-C4-O6-C7 179°; C3-C4-O8-C9 -81°; hydrogen bond O5-H···O2 2.04 Å	1.5
3	C1-O2-C3-C4 -92°; O2-C3-C4-O5 -43°; C3-C4-O5-H15 33°; C3-C4-O6-C7 -175°; C3-C4-O8-C9 -63°; hydrogen bond O5-H···O2 2.07 Å	3.0
4	C1-O2-C3-C4 74°; O2-C3-C4-O5 -81°; C3-C4-O5-H15 142°; C3-C4-O6-C7 56°; C3-C4-O8-C9 172°	3.3
5	C1-O2-C3-C4 -179°; O2-C3-C4-O5 44°; C3-C4-O5-H15 -38°; C3-C4-O6-C7 174°; C3-C4-O8-C9 64°; hydrogen bond O5-H···O2 2.05 Å	4.4